**Effects of one substituent (computed, isolated molecules, 298.15 K, ±0.02 eV)**

**Bond dissociation enthalpy**

substituent: molecule, product, bond dissociation enthalpy (eV)
bromo: CSCC(N)CBr, [CH2]SC + N[CH]CBr, 3.058
methylsulfonyl: CSCC(N)CS(C)(=O)=O, [CH2]SC + CS(=O)(=O)C[CH]N, 3.130
nitro: CSCC(N)C[N+](=O)[O-], [CH2]SC + N[CH]C[N+](=O)[O-], 3.158
methylthio: CSCC(N)CSC, [CH2]SC + CSC[CH]N, 3.178
chloro: CSCC(N)CCl, [CH2]SC + N[CH]CCl, 3.187
acetoxy: CSCC(N)COC(C)=O, [CH2]SC + CC(=O)OC[CH]N, 3.189
dimethylamino: CSCC(N)CN(C)C, [CH2]SC + CN(C)C[CH]N, 3.198
tert-butyl: CSCC(N)CC(C)(C)C, [CH2]SC + CC(C)(C)C[CH]N, 3.227
trifluoromethyl: CSCC(N)CC(F)(F)F, [CH2]SC + N[CH]CC(F)(F)F, 3.228
fluoro: CSCC(N)CF, [CH2]SC + N[CH]CF, 3.239
amino: CSCC(N)CN, [CH2]SC + N[CH]CN, 3.246
mercapto: CSCC(N)CS, [CH2]SC + N[CH]CS, 3.249
acetamido: CSCC(N)CNC(C)=O, [CH2]SC + CC(=O)NC[CH]N, 3.267
vinyl: C=CCC(N)CSC, C=CC[CH]N + [CH2]SC, 3.270
benzyl: CSCC(N)CCc1ccccc1, [CH2]SC + N[CH]CCc1ccccc1, 3.284
methoxy: COCC(N)CSC, COC[CH]N + [CH2]SC, 3.287
formyl: CSCC(N)CC=O, [CH2]SC + N[CH]CC=O, 3.297
cyclopropyl: CSCC(N)CC1CC1, [CH2]SC + N[CH]CC1CC1, 3.298
isopropyl: CSCC(N)CC(C)C, [CH2]SC + CC(C)C[CH]N, 3.298
ethyl: CCCC(N)CSC, CCC[CH]N + [CH2]SC, 3.298
H: CSCC(C)N, [CH2]SC + C[CH]N, 3.304
phenyl: CSCC(N)Cc1ccccc1, [CH2]SC + N[CH]Cc1ccccc1, 3.305
carboxy: CSCC(N)CC(=O)O, [CH2]SC + N[CH]CC(=O)O, 3.306
acetyl: CSCC(N)CC(C)=O, [CH2]SC + CC(=O)C[CH]N, 3.306
methoxycarbonyl: COC(=O)CC(N)CSC, COC(=O)C[CH]N + [CH2]SC, 3.310
cyano: CSCC(N)CC#N, [CH2]SC + N#CC[CH]N, 3.312
carbamoyl: CSCC(N)CC(N)=O, [CH2]SC + N[CH]CC(N)=O, 3.320
ethynyl: C#CCC(N)CSC, C#CC[CH]N + [CH2]SC, 3.321
methyl: CCC(N)CSC, CC[CH]N + [CH2]SC, 3.323
aminomethyl: CSCC(N)CCN, [CH2]SC + N[CH]CCN, 3.326
hydroxymethyl: CSCC(N)CCO, [CH2]SC + N[CH]CCO, 3.334
hydroxy: CSCC(N)CO, [CH2]SC + N[CH]CO, 3.348

trimethylsilyl: C[Si](C)(C)C(O)C[N+](=O)[O-], C[Si](C)(C)[CH]C[N+](=O)[O-] + [OH], 3.956
carbamoyl: NC(=O)C(O)C[N+](=O)[O-], NC(=O)[CH]C[N+](=O)[O-] + [OH], 4.086
benzyl: O=[N+]([O-])CC(O)Cc1ccccc1, O=[N+]([O-])C[CH]Cc1ccccc1 + [OH], 4.176
H: O=[N+]([O-])CCO, [CH2]C[N+](=O)[O-] + [OH], 4.180
allyl: C=CCC(O)C[N+](=O)[O-], C=CC[CH]C[N+](=O)[O-] + [OH], 4.181
methoxymethyl: COCC(O)C[N+](=O)[O-], COC[CH]C[N+](=O)[O-] + [OH], 4.186
propargyl: C#CCC(O)C[N+](=O)[O-], C#CC[CH]C[N+](=O)[O-] + [OH], 4.216
hydroxy: O=[N+]([O-])CC(O)O, O=[N+]([O-])C[CH]O + [OH], 4.228
methoxy: COC(O)C[N+](=O)[O-], CO[CH]C[N+](=O)[O-] + [OH], 4.239

**Deprotonation enthalpy**

substituent: molecule, product, deprotonation enthalpy (eV)
4-nitrophenyl: O=[N+]([O-])c1ccc(C2CCN2)cc1, O=[N+]([O-])c1ccc(C2CC[N-]2)cc1, 16.306
cyano: N#CC1CCN1, N#CC1CC[N-]1, 16.371
2-hydroxyethyl: OCCC1CCN1, OCCC1CC[N-]1, 16.435
carbamoyl: NC(=O)C1CCN1, NC(=O)C1CC[N-]1, 16.463
4-(trifluoromethyl)phenyl: FC(F)(F)c1ccc(C2CCN2)cc1, FC(F)(F)c1ccc(C2CC[N-]2)cc1, 16.485
cyanomethyl: N#CCC1CCN1, N#CCC1CC[N-]1, 16.495
acetamido: CC(=O)NC1CCN1, CC(=O)NC1CC[N-]1, 16.511
formyl: O=CC1CCN1, O=CC1CC[N-]1, 16.536
trifluoromethyl: FC(F)(F)C1CCN1, FC(F)(F)C1CC[N-]1, 16.539
4-pyridyl: c1cc(C2CCN2)ccn1, c1cc(C2CC[N-]2)ccn1, 16.552
4-chlorophenyl: Clc1ccc(C2CCN2)cc1, Clc1ccc(C2CC[N-]2)cc1, 16.588
2-oxopropyl: CC(=O)CC1CCN1, CC(=O)CC1CC[N-]1, 16.622
chloromethyl: ClCC1CCN1, ClCC1CC[N-]1, 16.623
4-fluorophenyl: Fc1ccc(C2CCN2)cc1, Fc1ccc(C2CC[N-]2)cc1, 16.646
dimethylphosphino: CP(C)C1CCN1, CP(C)C1CC[N-]1, 16.657
difluoromethyl: FC(F)C1CCN1, FC(F)C1CC[N-]1, 16.667
acetyl: CC(=O)C1CCN1, CC(=O)C1CC[N-]1, 16.677
methoxy: COC1CCN1, COC1CC[N-]1, 16.697
4-methoxyphenyl: COc1ccc(C2CCN2)cc1, COc1ccc(C2CC[N-]2)cc1, 16.705
methoxycarbonyl: COC(=O)C1CCN1, COC(=O)C1CC[N-]1, 16.711
silyl: [SiH3]C1CCN1, [SiH3]C1CC[N-]1, 16.754
phenyl: c1ccc(C2CCN2)cc1, c1ccc(C2CC[N-]2)cc1, 16.759
2-furyl: c1coc(C2CCN2)c1, c1coc(C2CC[N-]2)c1, 16.776
fluoromethyl: FCC1CCN1, FCC1CC[N-]1, 16.788
4-methylphenyl: Cc1ccc(C2CCN2)cc1, Cc1ccc(C2CC[N-]2)cc1, 16.791
ethynyl: C#CC1CCN1, C#CC1CC[N-]1, 16.806
propargyl: C#CCC1CCN1, C#CCC1CC[N-]1, 16.821
methoxymethyl: COCC1CCN1, COCC1CC[N-]1, 16.856
trimethylsilyl: C[Si](C)(C)C1CCN1, C[Si](C)(C)C1CC[N-]1, 16.866
isopropenyl: C=C(C)C1CCN1, C=C(C)C1CC[N-]1, 16.890
cyclobutyl: C1CC(C2CCN2)C1, C1CC(C2CC[N-]2)C1, 16.899
propynyl: CC#CC1CCN1, CC#CC1CC[N-]1, 16.911
amino: NC1CCN1, NC1CC[N-]1, 16.915
vinyl: C=CC1CCN1, C=CC1CC[N-]1, 16.928
tert-butyl: CC(C)(C)C1CCN1, CC(C)(C)C1CC[N-]1, 16.928
cyclopropyl: C1CC(C2CC2)N1, C1CC(C2CC2)[N-]1, 16.936
isopropyl: CC(C)C1CCN1, CC(C)C1CC[N-]1, 16.981
ethyl: CCC1CCN1, CCC1CC[N-]1, 16.994
methyl: CC1CCN1, CC1CC[N-]1, 17.040
H: C1CNC1, C1C[N-]C1, 17.146